**Tautomeric equilibria (computed, gas phase, 298.15 K, from a machine-learned potential, ±1.9 kJ/mol)**

tautomer A,tautomer B,ΔH (A to B) (kJ/mol),ΔG (A to B) (kJ/mol)
C#CCC(=O)NCC(=O)OC,C#CC=C(O)NCC(=O)OC,77.0,82.1
C#CCC(=O)NCC(=O)OC,C#CCC(=O)NC=C(O)OC,91.4,95.8
C#CCC(=O)NCC(=O)OC,C#CCC(O)=NC=C(O)OC,148.2,153.0
C#CCC(=O)NCC(=O)OC,C#CC=C(O)NC=C(O)OC,178.9,178.1
C#CCC(=O)NCC(C)(C)C,C#CC=C(O)NCC(C)(C)C,73.6,74.2
C#CCC(=O)NCC(C)(C)C,C#CCC(O)=NCC(C)(C)C,67.8,68.8
C#CCC(=O)NCC(C)=O,C#CCC(O)=NC=C(C)O,80.3,85.9
C#CCC(=O)NCC(C)=O,C#CCC(=O)NC=C(C)O,27.4,35.0
C#CCC(=O)NCC(C)=O,C#CC=C(O)NC=C(C)O,102.4,107.9
C#CCC(=O)NCC(C)=O,C#CC=C(O)NCC(C)=O,69.9,71.7
C#CCC(=O)NCC(C)C,C#CCC(O)=NCC(C)C,70.4,71.8
C#CCC(=O)NCC(C)C,C#CC=C(O)NCC(C)C,70.6,71.6
C#CCC(=O)NCC1CC1,C#CCC(O)=NCC1CC1,68.2,69.1
C#CCC(=O)NCC1CC1,C#CC=C(O)NCC1CC1,67.7,68.4
C#CCC(=O)NCC=C,C#CC=C(O)NCC=C,68.7,70.5
C#CCC(=O)NCC=C,C#CCC(O)=NCC=C,65.6,68.7